**Calculated reaction energies (isolated molecules, 298.15 K, ±0.5 to 1 kcal/mol)**

reaction: type; ΔH (kcal/mol); Gibbs energy of reaction (kcal/mol)
CC(=O)NCOC(C)=S + water (O) -> acetic acid (CC(=O)O) + CC(=S)OCN: hydrolysis of the C(=O)-N bond; 2.7; 1.6
CC(=O)NCOC(C)=S + chlorine (ClCl) -> CC(=O)NCOC(=S)CCl + hydrogen chloride (Cl): chlorination of a saturated carbon; -23.5; -22.7
CC(=O)NCOC(C)=S + chlorine (ClCl) -> CC(=S)OCNC(=O)CCl + hydrogen chloride (Cl): chlorination of a saturated carbon; -26.1; -24.8
CC(=O)NCOC(C)=S + methane (C) -> ethane (CC) + CC(=O)NCOC=S: exchange of groups with methane; 9.4; 9.0
COC(=O)CC=[N+]=[N-] + methane (C) -> diazomethane (C=[N+]=[N-]) + CCC(=O)OC: exchange of groups with methane; 0.8; -0.6
COC(=O)CC=[N+]=[N-] + water (O) -> methanol (CO) + [N-]=[N+]=CCC(=O)O: hydrolysis of the C(=O)-O bond; 5.0; 3.7
COC(=O)CC=[N+]=[N-] + methane (C) -> CCC=[N+]=[N-] + methyl formate (COC=O): exchange of groups with methane; 8.1; 6.1
COC(=O)CC=[N+]=[N-] + chlorine (ClCl) -> COC(=O)C(Cl)C=[N+]=[N-] + hydrogen chloride (Cl): chlorination of a saturated carbon; -27.1; -26.4
COC(=O)CC=[N+]=[N-] + water (O) -> COC(=O)CCO + nitrogen (N#N): exchange of diazo nitrogen for water; -61.2; -59.8
COC(=O)CC=[N+]=[N-] + chlorine (ClCl) -> [N-]=[N+]=CCC(=O)OCCl + hydrogen chloride (Cl): chlorination of a saturated carbon; -26.4; -26.0
CCC(Br)c1ccncc1 + chlorine (ClCl) -> CCC(Br)c1ccnc(Cl)c1 + hydrogen chloride (Cl): chlorination of the aromatic ring; -30.7; -30.0
CCC(Br)c1ccncc1 + chlorine (ClCl) -> CCC(Cl)(Br)c1ccncc1 + hydrogen chloride (Cl): chlorination of a saturated carbon; -25.4; -24.3
CCC(Br)c1ccncc1 + chlorine (ClCl) -> CC(Cl)C(Br)c1ccncc1 + hydrogen chloride (Cl): chlorination of a saturated carbon; -29.5; -28.7
CCC(Br)c1ccncc1 + nitric acid (O[N+](=O)[O-]) -> CCC(Br)c1ccncc1[N+](=O)[O-] + water (O): nitration of the aromatic ring with nitric acid; -25.6; -23.8
CCC(Br)c1ccncc1 + chlorine (ClCl) -> CCC(Br)c1ccncc1Cl + hydrogen chloride (Cl): chlorination of the aromatic ring; -28.1; -27.4
CCC(Br)c1ccncc1 + ammonia (N) -> CCC(N)c1ccncc1 + hydrogen bromide (Br): exchange of bromine for amino; 3.9; 4.5
CCC(Br)c1ccncc1 + methane (C) -> BrCc1ccncc1 + propane (CCC): exchange of groups with methane; 5.8; 3.8
CCC(Br)c1ccncc1 + methane (C) -> CCCBr + Cc1ccncc1: exchange of groups with methane; 3.4; 0.5
CC(=O)NC(F)(F)C[Si](C)(C)c1cccc(NO)c1 + chlorine (ClCl) -> CC(=O)NC(F)(F)C[Si](C)(C)c1cccc(NO)c1Cl + hydrogen chloride (Cl): chlorination of the aromatic ring; -27.0; -27.2
CC(=O)NC(F)(F)C[Si](C)(C)c1cccc(NO)c1 + chlorine (ClCl) -> CC(=O)NC(F)(F)C[Si](C)(CCl)c1cccc(NO)c1 + hydrogen chloride (Cl): chlorination of a saturated carbon; -22.2; -23.3
CC(=O)NC(F)(F)C[Si](C)(C)c1cccc(NO)c1 + methane (C) -> CC(=O)NC(F)F + CC[Si](C)(C)c1cccc(NO)c1: exchange of groups with methane; 13.4; 7.2
CC(=O)NC(F)(F)C[Si](C)(C)c1cccc(NO)c1 + methane (C) -> CC(=O)NC(C)(F)F + C[Si](C)(C)c1cccc(NO)c1: exchange of groups with methane; 5.3; -0.4
CC(=O)NC(F)(F)C[Si](C)(C)c1cccc(NO)c1 + water (O) -> acetic acid (CC(=O)O) + C[Si](C)(CC(N)(F)F)c1cccc(NO)c1: hydrolysis of the C(=O)-N bond; 1.0; -2.4
CC(=O)NC(F)(F)C[Si](C)(C)c1cccc(NO)c1 + chlorine (ClCl) -> CC(=O)NC(F)(F)C[Si](C)(C)c1cc(NO)ccc1Cl + hydrogen chloride (Cl): chlorination of the aromatic ring; -26.1; -26.5
CC(=O)NC(F)(F)C[Si](C)(C)c1cccc(NO)c1 + chlorine (ClCl) -> C[Si](C)(CC(F)(F)NC(=O)CCl)c1cccc(NO)c1 + hydrogen chloride (Cl): chlorination of a saturated carbon; -23.7; -23.6
O=CC1CC(CO)C(=O)O1 + chlorine (ClCl) -> O=CC1(Cl)CC(CO)C(=O)O1 + hydrogen chloride (Cl): chlorination of a saturated carbon; -30.4; -29.4
O=CC1CC(CO)C(=O)O1 + water (O) -> O=C1OC(C(O)O)CC1CO: hydration of the carbonyl group; -11.6; 0.7
O=CC1CC(CO)C(=O)O1 + methanol (CO) -> COC(O)C1CC(CO)C(=O)O1: addition of methanol to the carbonyl group; -16.4; -2.8
O=CC1CC(CO)C(=O)O1 + methane (C) -> formaldehyde (C=O) + CC1CC(CO)C(=O)O1: exchange of groups with methane; 5.4; 4.9
O=CC1CC(CO)C(=O)O1 + methylamine (CN) -> CN=CC1CC(CO)C(=O)O1 + water (O): imine formation with methylamine; -7.1; -5.5
O=CC1CC(CO)C(=O)O1 + methane (C) -> CC1CC(C=O)OC1=O + methanol (CO): exchange of groups with methane; 6.8; 4.6
O=CC1CC(CO)C(=O)O1 + hydrogen ([H][H]) -> O=C1OC(CO)CC1CO: hydrogenation of the C=O bond; -21.7; -12.3
O=CC1CC(CO)C(=O)O1 -> O=CC1CC(C=O)C(=O)O1 + hydrogen ([H][H]): loss of hydrogen from the alcohol; 20.7; 11.7
C[Si](C)(C)CC(N=O)c1ccco1 + nitric acid (O[N+](=O)[O-]) -> C[Si](C)(C)CC(N=O)c1occc1[N+](=O)[O-] + water (O): nitration of the aromatic ring with nitric acid; -27.7; -25.7
C[Si](C)(C)CC(N=O)c1ccco1 + chlorine (ClCl) -> C[Si](C)(C)CC(N=O)c1ccc(Cl)o1 + hydrogen chloride (Cl): chlorination of the aromatic ring; -26.6; -25.9
C[Si](C)(C)CC(N=O)c1ccco1 + chlorine (ClCl) -> C[Si](C)(C)CC(Cl)(N=O)c1ccco1 + hydrogen chloride (Cl): chlorination of a saturated carbon; -27.8; -26.5
C[Si](C)(C)CC(N=O)c1ccco1 + chlorine (ClCl) -> C[Si](C)(C)CC(N=O)c1cc(Cl)co1 + hydrogen chloride (Cl): chlorination of the aromatic ring; -25.9; -25.1
C[Si](C)(C)CC(N=O)c1ccco1 + methane (C) -> C[Si](C)(C)CCN=O + 2-methylfuran (Cc1ccco1): exchange of groups with methane; 4.1; 0.9
C[Si](C)(C)CC(N=O)c1ccco1 + nitric acid (O[N+](=O)[O-]) -> C[Si](C)(C)CC(N=O)c1ccc([N+](=O)[O-])o1 + water (O): nitration of the aromatic ring with nitric acid; -25.4; -23.6
C[Si](C)(C)CC(N=O)c1ccco1 + methane (C) -> CC[Si](C)(C)C + O=NCc1ccco1: exchange of groups with methane; 8.4; 4.8
C[Si](C)(C)CC(N=O)c1ccco1 + chlorine (ClCl) -> C[Si](C)(CCl)CC(N=O)c1ccco1 + hydrogen chloride (Cl): chlorination of a saturated carbon; -25.9; -25.0
CCNS(=O)(=O)c1cccc(CN)c1 + chlorine (ClCl) -> CCNS(=O)(=O)c1cccc(C(N)Cl)c1 + hydrogen chloride (Cl): chlorination of a saturated carbon; -33.7; -32.5
CCNS(=O)(=O)c1cccc(CN)c1 + chlorine (ClCl) -> CCNS(=O)(=O)c1cc(Cl)cc(CN)c1 + hydrogen chloride (Cl): chlorination of the aromatic ring; -28.7; -28.1
CCNS(=O)(=O)c1cccc(CN)c1 + nitric acid (O[N+](=O)[O-]) -> CCNS(=O)(=O)c1cccc(CN)c1[N+](=O)[O-] + water (O): nitration of the aromatic ring with nitric acid; -25.0; -22.8
CCNS(=O)(=O)c1cccc(CN)c1 + nitric acid (O[N+](=O)[O-]) -> CCNS(=O)(=O)c1cc(CN)ccc1[N+](=O)[O-] + water (O): nitration of the aromatic ring with nitric acid; -24.7; -23.0
CCNS(=O)(=O)c1cccc(CN)c1 + methane (C) -> ethane (CC) + CNS(=O)(=O)c1cccc(CN)c1: exchange of groups with methane; 4.5; 3.6
CCNS(=O)(=O)c1cccc(CN)c1 + chlorine (ClCl) -> CCNS(=O)(=O)c1cccc(CN)c1Cl + hydrogen chloride (Cl): chlorination of the aromatic ring; -27.1; -25.9
CCNS(=O)(=O)c1cccc(CN)c1 + chlorine (ClCl) -> NCc1cccc(S(=O)(=O)NCCCl)c1 + hydrogen chloride (Cl): chlorination of a saturated carbon; -28.7; -27.6
C=Cc1cc(C(N)=O)[nH]n1 + hydrogen chloride (Cl) -> CC(Cl)c1cc(C(N)=O)[nH]n1: addition of hydrogen chloride to the C=C bond; -13.9; -2.8
C=Cc1cc(C(N)=O)[nH]n1 + bromine (BrBr) -> NC(=O)c1cc(C(Br)CBr)n[nH]1: addition of bromine to the C=C bond; -25.7; -13.8
C=Cc1cc(C(N)=O)[nH]n1 + water (O) -> CC(O)c1cc(C(N)=O)[nH]n1: addition of water to the C=C bond; -9.5; 2.1
C=Cc1cc(C(N)=O)[nH]n1 + hydrogen chloride (Cl) -> NC(=O)c1cc(CCCl)n[nH]1: addition of hydrogen chloride to the C=C bond; -12.9; -1.7
C=Cc1cc(C(N)=O)[nH]n1 + water (O) -> C=Cc1cc(C(=O)O)[nH]n1 + ammonia (N): hydrolysis of the C(=O)-N bond; 1.9; 2.9
C=Cc1cc(C(N)=O)[nH]n1 + water (O) -> NC(=O)c1cc(CCO)n[nH]1: addition of water to the C=C bond; -8.3; 3.3
C=Cc1cc(C(N)=O)[nH]n1 + chlorine (ClCl) -> C=Cc1n[nH]c(C(N)=O)c1Cl + hydrogen chloride (Cl): chlorination of the aromatic ring; -26.9; -25.6
CSCNC(=O)NCC=O + methane (C) -> acetaldehyde (CC=O) + CNC(=O)NCSC: exchange of groups with methane; 3.4; 0.4
CSCNC(=O)NCC=O + hydrogen ([H][H]) -> CSCNC(=O)NCCO: hydrogenation of the C=O bond; -19.5; -10.6
CSCNC(=O)NCC=O + methane (C) -> formaldehyde (C=O) + CCNC(=O)NCSC: exchange of groups with methane; 9.6; 8.0
CSCNC(=O)NCC=O + methanol (CO) -> COC(O)CNC(=O)NCSC: addition of methanol to the carbonyl group; -13.2; -0.5
CSCNC(=O)NCC=O + water (O) -> CSCNC(=O)NCC(O)O: hydration of the carbonyl group; -10.7; 1.4
CSCNC(=O)NCC=O + hydrogen peroxide (OO) -> CSCNC(=O)NCC(=O)O + water (O): oxidation of the C(=O)-H group with hydrogen peroxide; -89.2; -87.8
CSCNC(=O)NCC=O + hydrogen peroxide (OO) -> CS(=O)CNC(=O)NCC=O + water (O): oxidation of the sulfur atom with hydrogen peroxide; -53.0; -51.8
CSCNC(=O)NCC=O + methylamine (CN) -> CN=CCNC(=O)NCSC + water (O): imine formation with methylamine; -4.1; -3.6
O=NOCC(=O)CS + chlorine (ClCl) -> O=NOC(Cl)C(=O)CS + hydrogen chloride (Cl): chlorination of a saturated carbon; -27.7; -27.7
O=NOCC(=O)CS + water (O) -> O=C(CO)CS + O=NO: hydrolysis of the nitrite; 1.5; 0.6
O=NOCC(=O)CS + methane (C) -> CCS + O=CCON=O: exchange of groups with methane; 8.9; 6.2
O=NOCC(=O)CS + methane (C) -> CC(=O)CON=O + methanethiol (CS): exchange of groups with methane; 1.5; -0.9
O=NOCC(=O)CS + chlorine (ClCl) -> O=NOCC(=O)C(S)Cl + hydrogen chloride (Cl): chlorination of a saturated carbon; -25.3; -24.5
O=NOCC(=O)CS + hydrogen cyanide (C#N) -> N#CC(O)(CS)CON=O: addition of hydrogen cyanide to the carbonyl group; -14.7; -2.9
O=NOCC(=O)CS + hydrogen ([H][H]) -> O=NOCC(O)CS: hydrogenation of the C=O bond; -18.5; -9.5
O=NOCC(=O)CS + methylamine (CN) -> CN=C(CS)CON=O + water (O): imine formation with methylamine; -2.0; -1.0
FC(F)(F)c1ccnc(Cc2ccccc2)c1 + chlorine (ClCl) -> FC(F)(F)c1ccnc(C(Cl)c2ccccc2)c1 + hydrogen chloride (Cl): chlorination of a saturated carbon; -27.4; -26.6
FC(F)(F)c1ccnc(Cc2ccccc2)c1 + methane (C) -> Cc1ccnc(Cc2ccccc2)c1 + fluoroform (FC(F)F): exchange of groups with methane; 3.2; 0.5
FC(F)(F)c1ccnc(Cc2ccccc2)c1 + chlorine (ClCl) -> FC(F)(F)c1ccnc(Cc2ccc(Cl)cc2)c1 + hydrogen chloride (Cl): chlorination of the aromatic ring; -29.4; -28.6
FC(F)(F)c1ccnc(Cc2ccccc2)c1 + chlorine (ClCl) -> FC(F)(F)c1cc(Cc2ccccc2)ncc1Cl + hydrogen chloride (Cl): chlorination of the aromatic ring; -25.6; -24.7
FC(F)(F)c1ccnc(Cc2ccccc2)c1 + nitric acid (O[N+](=O)[O-]) -> O=[N+]([O-])c1c(C(F)(F)F)ccnc1Cc1ccccc1 + water (O): nitration of the aromatic ring with nitric acid; -20.8; -18.8
FC(F)(F)c1ccnc(Cc2ccccc2)c1 + nitric acid (O[N+](=O)[O-]) -> O=[N+]([O-])c1ccc(Cc2cc(C(F)(F)F)ccn2)cc1 + water (O): nitration of the aromatic ring with nitric acid; -30.7; -28.9